# Geometry, computed (isolated molecules, Å, at the energy minimum)

30
C11H10N4O4S
C -1.94 2.51 -2.91
H -2.38 0.44 -2.50
H 0.63 3.19 0.99
N -1.63 -2.64 0.20
C -0.32 -0.70 -0.35
N -0.04 2.46 0.84
O -1.29 0.18 -0.16
N -1.06 -4.23 1.77
C -1.26 1.35 -0.94
H 3.88 -1.19 0.99
C -0.62 2.47 -0.42
C 0.38 -2.37 1.44
C -1.32 3.65 -2.42
C -1.91 1.35 -2.16
C -0.67 3.64 -1.19
O 1.44 -0.06 1.90
H -1.34 4.57 -2.99
H -0.19 4.53 -0.82
H 0.30 1.57 1.17
C 0.04 -3.54 2.09
N -1.87 -3.77 0.83
H 2.60 -1.41 -0.25
O 2.25 -2.04 3.17
H 3.22 -2.82 0.68
H -2.44 2.53 -3.87
C 3.00 -1.76 0.70
O 0.62 -0.59 -1.10
H 0.65 -3.94 2.88
C -0.53 -1.93 0.48
S 1.81 -1.45 1.95

Structure: CS(=O)(=O)c1cnnnc1C(=O)Oc1ccccc1N